Calculated isomers (isolated molecules, 298.15 K)

C10H13NO (±0.01 eV)

isomer	ΔH relative to the lowest isomer listed (eV)
COCC/N=C\c1ccccc1	0.258
COCC/N=C/c1ccccc1	0.000

C4H9NO3S2 (±0.009 eV)

isomer	ΔH relative to the lowest isomer listed (eV)
CS[C@@H](N[S@@](C)=O)C(=O)O	0.128
CS[C@@H](N[S@](C)=O)C(=O)O	0.000

C5H6F2O (±0.016 eV)

isomer	ΔH relative to the lowest isomer listed (eV)
O=C(/C=C/F)CCF	0.000
O/C=C/C=C/C(F)F	0.051

C9H17NO (±0.009 eV)

isomer	ΔH relative to the lowest isomer listed (eV)
C1CN[C@@H]2CCCC[C@@H]2OC1	0.116
C1CN[C@@H]2CCCC[C@H]2OC1	0.000

C12H22N2O2 (±0.011 eV)

isomer	ΔH relative to the lowest isomer listed (eV)
CN(C)[C@@H]1[C@@H]2CNCC[C@H]2[C@H]2OCOC[C@H]21	0.027
CN(C)[C@@H]1[C@H]2CNCC[C@@H]2[C@@H]2OCOC[C@@H]21	0.000
CN(C)[C@@H]1[C@@H]2CNCC[C@H]2[C@@H]2OCOC[C@@H]21	0.247
CN(C)[C@@H]1[C@@H]2CNCC[C@@H]2[C@H]2OCOC[C@H]21	0.037

C10H12O2 (±0.02 eV)

isomer	ΔH relative to the lowest isomer listed (eV)
C=CC[C@@H]1C(=O)OC[C@H]1C#CC	1.424
C#CC[C@@H]1C[C@H]1/C=C/CC(=O)O	2.089
O=C[C@@H]1CC[C@H](c2ccco2)C1	0.393
c1ccc(O[C@@H]2CCCO2)cc1	0.000
CO/C=C/[C@@H]1C[C@@H]1c1ccco1	2.079
C=C(C)[C@@H]1COC(=O)[C@H]1C#CC	1.436
COc1ccc([C@@H]2CCO2)cc1	1.148
C#CC[C@@H]1C(=O)OC[C@H]1C1CC1	1.831
C#CC/C=C/[C@@H]1C[C@@H]1OC(C)=O	2.479
CC#C/C=C\[C@@H]1C[C@H]1CC(=O)O	1.794
C#CC/C=C/[C@@H]1C[C@H]1C(=O)OC	2.452
C#CC[C@@H]1C[C@H]1/C=C/C(=O)OC	2.397

C17H28N2O4S (±0.015 eV)

isomer	ΔH relative to the lowest isomer listed (eV)
COC(=O)[C@@H]1CC[C@H](NC(=O)N[C@@H]2C[C@@H]3CCCC[C@@]3(SC)C2)O1	0.000
COC(=O)[C@@H]1CC[C@@H](NC(=O)N[C@H]2C[C@@H]3CCCC[C@]3(SC)C2)O1	0.185
COC(=O)[C@@H]1CC[C@@H](NC(=O)N[C@H]2C[C@H]3CCCC[C@@]3(SC)C2)O1	0.137
COC(=O)[C@@H]1CC[C@@H](NC(=O)N[C@@H]2C[C@@H]3CCCC[C@@]3(SC)C2)O1	0.103

C13H10F2N4OS (±0.013 eV)

isomer	ΔH relative to the lowest isomer listed (eV)
FC(F)Sc1nccc2nn(C/C=C\c3ccno3)cc12	0.046
FC(F)Sc1nccc2nn(C/C=C/c3ccno3)cc12	0.000